Calculated positions (Å) and forces (meV/Å, ±9), distorted molecules. Atoms in the order of the SMILES, hydrogens last

# COC(=O)[C@H](O)/C=C/C=O

Energy above the relaxed shape: 1788 meV

atom x y z Fx Fy Fz
C1 2.250 1.979 0.470 1303 1673 515
O2 1.054 1.335 0.767 -835 -1715 -1010
C3 1.102 -0.008 0.617 2070 -1069 2378
O4 2.123 -0.739 0.462 -3144 3331 -186
C5 -0.283 -0.545 1.018 3970 -5836 -2758
O6 0.032 -2.083 0.913 540 521 376
C7 -1.186 -0.281 -0.097 -1462 2745 2017
C8 -1.848 -1.152 -0.840 -816 2302 -1405
C9 -2.779 -0.531 -1.854 676 -1123 824
O10 -3.314 -1.206 -2.683 -698 -802 -1061
H11 2.021 3.095 0.499 477 -1568 -143
H12 2.923 1.692 1.307 160 524 -914
H13 2.633 1.652 -0.513 -32 316 609
H14 -0.599 -0.457 2.024 -279 919 759
H15 1.030 -2.317 0.788 -2586 1634 380
H16 -1.462 0.837 -0.004 113 -1680 -1059
H17 -1.705 -2.193 -0.885 240 -957 168
H18 -2.992 0.529 -1.857 302 783 509

Bond to hydrogen, length, relaxed length, force on H away from its neighbour:
C1–H11 1.140 1.081 -1635
C1–H12 1.112 1.086 -727
C1–H13 1.104 1.086 -647
C5–H14 1.058 1.097 881
O6–H15 1.033 0.965 -2915
C7–H16 1.155 1.085 -1738
C8–H17 1.052 1.081 973
C9–H18 1.081 1.106 707

# NCc1cc([SiH3])n[nH]1

Energy above the relaxed shape: 4875 meV

atom x y z Fx Fy Fz
N1 -0.216 2.130 2.131 1484 -2798 -11602
C2 -1.037 0.788 1.740 2755 2571 -751
C3 -0.136 0.167 0.630 -11959 3072 7190
C4 -0.617 -0.438 -0.380 -4402 -5871 -5652
C5 0.515 -0.848 -1.098 1887 -529 -1512
Si6 0.826 -2.103 -2.648 -5566 7790 -499
N7 1.575 -0.208 -0.545 237 -350 -622
N8 1.010 0.459 0.510 6662 -3932 -5917
H9 -0.700 2.837 1.394 2206 -1737 1082
H10 -0.659 2.516 2.763 -5198 4019 9251
H11 -2.094 0.957 1.411 1090 -321 516
H12 -0.850 0.400 2.699 -785 -1826 879
H13 -1.671 -0.793 -0.631 1627 682 818
H14 1.312 -1.107 -3.683 101 -872 253
H15 1.585 -3.071 -2.373 3750 -4936 1313
H16 -0.636 -2.403 -3.050 1143 -289 219
H17 1.489 1.001 1.008 4969 5325 5035

Bond to hydrogen, length, relaxed length, force on H away from its neighbour:
N1–H9 1.130 1.011 -2737
N1–H10 0.863 1.011 11241
C2–H11 1.120 1.093 -1229
C2–H12 1.051 1.091 1336
C4–H13 1.140 1.076 -1896
Si6–H14 1.516 1.474 -713
Si6–H15 1.260 1.474 6335
Si6–H16 1.546 1.477 -1082
N8–H17 0.878 1.004 8852

# COC(CCC(=O)O)(OC)c1ccc(F)cc1

Energy above the relaxed shape: 524 meV

atom x y z Fx Fy Fz
C1 2.004 0.790 1.815 47 -3243 228
O2 0.825 1.154 1.110 271 -245 213
C3 0.650 0.488 -0.120 -5 -17 -125
C4 -0.536 1.176 -0.795 -12 0 0
C5 -1.830 1.069 -0.013 -28 4 10
C6 -2.949 1.814 -0.683 31 8 -12
O7 -2.875 2.418 -1.721 -12 -9 20
O8 -4.093 1.733 0.028 2 3 -15
O9 1.810 0.574 -0.916 -6 5 26
C10 2.194 1.887 -1.295 6 -21 -32
C11 0.394 -0.998 0.073 -17 -31 0
C12 -0.215 -1.461 1.238 -41 32 6
C13 -0.510 -2.809 1.404 -18 4 36
C14 -0.191 -3.682 0.381 36 8 -56
F15 -0.471 -4.987 0.531 -7 -19 6
C16 0.413 -3.259 -0.789 -23 -45 33
C17 0.704 -1.908 -0.936 15 78 -11
H18 2.108 -0.508 1.941 -251 3884 -347
H19 2.894 1.166 1.313 14 -223 -29
H20 1.920 1.245 2.798 -19 -171 38
H21 -0.296 2.229 -0.927 5 11 -2
H22 -0.658 0.740 -1.787 5 -3 2
H23 -2.153 0.033 0.105 3 -7 -6
H24 -1.714 1.470 0.994 1 3 5
H25 -4.754 2.229 -0.470 1 -3 7
H26 1.605 2.248 -2.138 -2 6 0
H27 3.237 1.822 -1.593 -8 1 4
H28 2.098 2.584 -0.463 3 18 13
H29 -0.453 -0.760 2.027 8 -22 -17
H30 -0.975 -3.183 2.304 6 9 -13
H31 0.649 -3.977 -1.559 3 1 -8
H32 1.186 -1.556 -1.836 -11 -13 22

Bond to hydrogen, length, relaxed length, force on H away from its neighbour:
C1–H18 1.308 1.090 -3907
C1–H19 1.089 1.089 -52
C1–H20 1.086 1.086 -36
C4–H21 1.088 1.088 12
C4–H22 1.090 1.090 -1
C5–H23 1.092 1.092 5
C5–H24 1.090 1.090 6
O8–H25 0.965 0.965 -6
C10–H26 1.090 1.090 3
C10–H27 1.087 1.087 -9
C10–H28 1.090 1.090 21
C12–H29 1.082 1.082 -28
C13–H30 1.080 1.080 -17
C16–H31 1.079 1.079 6
C17–H32 1.080 1.080 -27